## Deprotonation enthalpies, computed (isolated molecules, 298.15 K, ±2 kJ/mol)

### CC(N)C(=O)OCC(F)(F)F

ion formed: atom | deprotonation enthalpy (kJ/mol)
C[C-](N)C(=O)OCC(F)(F)F: C | 1519
CC([NH-])C(=O)OCC(F)(F)F: N | 1590

### COC(=O)CC(=O)C(C)=O

COC(=O)[CH-]C(=O)C(C)=O: C | 1411
[CH2-]C(=O)C(=O)CC(=O)OC: C | 1463